Bond lengths and angles (computed, gas phase, atoms numbered as in the SMILES, hydrogens last)

C=C(C)c1cc(SC)no1

bond	length (Å)
C1=C2	1.338
C2-C3	1.500
C2-C4	1.458
C4:C5	1.359
C5:C6	1.423
C6-S7	1.738
S7-C8	1.800
C6:N9	1.311
N9:O10	1.400
O10:C4	1.346

angle	value (degrees)
C1-C2-C3	123.1
C1-C2-C4	121.0
C3-C2-C4	115.8
C2-C4-C5	131.5
C2-C4-O10	118.6
C5-C4-O10	109.9
C4-C5-C6	103.7
C5-C6-S7	125.5
C5-C6-N9	111.9
S7-C6-N9	122.6
C6-S7-C8	99.7
C6-N9-O10	105.4
N9-O10-C4	109.1

COC[C@@H]1C=C[C@H](Cl)C=C1

bond	length (Å)
C1-O2	1.409
O2-C3	1.408
C3-C4	1.526
C4-C5	1.496
C5=C6	1.333
C6-C7	1.488
C7-Cl8	1.825
C7-C9	1.488
C9=C10	1.333
C10-C4	1.496

angle	value (degrees)
C1-O2-C3	111.5
O2-C3-C4	108.5
C3-C4-C5	110.6
C3-C4-C10	109.8
C5-C4-C10	112.6
C4-C5-C6	123.7
C5-C6-C7	122.9
C6-C7-Cl8	108.8
C6-C7-C9	114.0
Cl8-C7-C9	108.5
C7-C9-C10	122.8
C9-C10-C4	123.9

C=CCC[C@H](N)CC

bond	length (Å)
C1=C2	1.332
C2-C3	1.496
C3-C4	1.531
C4-C5	1.522
C5-N6	1.464
C5-C7	1.522
C7-C8	1.523

angle	value (degrees)
C1-C2-C3	124.8
C2-C3-C4	112.8
C3-C4-C5	114.5
C4-C5-N6	109.3
C4-C5-C7	110.2
N6-C5-C7	109.7
C5-C7-C8	113.8

C=Cc1cscc1N(C)C

bond	length (Å)
C1=C2	1.336
C2-C3	1.464
C3:C4	1.369
C4:S5	1.706
S5:C6	1.713
C6:C7	1.371
C7-N8	1.408
N8-C9	1.459
N8-C10	1.449
C7:C3	1.439

angle	value (degrees)
C1-C2-C3	125.0
C2-C3-C4	124.9
C2-C3-C7	123.5
C4-C3-C7	111.5
C3-C4-S5	112.6
C4-S5-C6	92.0
S5-C6-C7	111.8
C6-C7-N8	126.0
C6-C7-C3	112.2
N8-C7-C3	121.8
C7-N8-C9	113.3
C7-N8-C10	114.0
C9-N8-C10	110.6

CC(=O)OC[C@H](CF)C(=O)O

bond	length (Å)
C1-C2	1.496
C2=O3	1.203
C2-O4	1.352
O4-C5	1.432
C5-C6	1.528
C6-C7	1.516
C7-F8	1.388
C6-C9	1.507
C9=O10	1.205
C9-O11	1.341

angle	value (degrees)
C1-C2-O3	125.9
C1-C2-O4	110.7
O3-C2-O4	123.4
C2-O4-C5	116.1
O4-C5-C6	111.0
C5-C6-C7	111.4
C5-C6-C9	110.7
C7-C6-C9	109.5
C6-C7-F8	108.4
C6-C9-O10	124.3
C6-C9-O11	112.1
O10-C9-O11	123.6